## Bond lengths and angles (computed, isolated molecules, atoms numbered as in the SMILES, hydrogens last)

### c1ccc2c(c1)NC[C@H]1COCCCC[C@H]21

{"bond": "C1:C2", "length_angstrom": 1.392}
{"bond": "C2:C3", "length_angstrom": 1.388}
{"bond": "C3:C4", "length_angstrom": 1.396}
{"bond": "C4:C5", "length_angstrom": 1.399}
{"bond": "C5:C6", "length_angstrom": 1.398}
{"bond": "C5-N7", "length_angstrom": 1.399}
{"bond": "N7-C8", "length_angstrom": 1.454}
{"bond": "C8-C9", "length_angstrom": 1.521}
{"bond": "C9-C10", "length_angstrom": 1.529}
{"bond": "C10-O11", "length_angstrom": 1.412}
{"bond": "O11-C12", "length_angstrom": 1.420}
{"bond": "C12-C13", "length_angstrom": 1.528}
{"bond": "C13-C14", "length_angstrom": 1.524}
{"bond": "C14-C15", "length_angstrom": 1.525}
{"bond": "C15-C16", "length_angstrom": 1.543}
{"bond": "C6:C1", "length_angstrom": 1.386}
{"bond": "C16-C9", "length_angstrom": 1.545}
{"bond": "C16-C4", "length_angstrom": 1.518}
{"bond": "C1-H17", "length_angstrom": 1.081}
{"bond": "C2-H18", "length_angstrom": 1.080}
{"bond": "C3-H19", "length_angstrom": 1.083}
{"bond": "C6-H20", "length_angstrom": 1.083}
{"bond": "N7-H21", "length_angstrom": 1.008}
{"bond": "C8-H22", "length_angstrom": 1.100}
{"bond": "C8-H23", "length_angstrom": 1.090}
{"bond": "C9-H24", "length_angstrom": 1.092}
{"bond": "C10-H25", "length_angstrom": 1.098}
{"bond": "C10-H26", "length_angstrom": 1.091}
{"bond": "C12-H27", "length_angstrom": 1.091}
{"bond": "C12-H28", "length_angstrom": 1.091}
{"bond": "C13-H29", "length_angstrom": 1.091}
{"bond": "C13-H30", "length_angstrom": 1.094}
{"bond": "C14-H31", "length_angstrom": 1.092}
{"bond": "C14-H32", "length_angstrom": 1.090}
{"bond": "C15-H33", "length_angstrom": 1.094}
{"bond": "C15-H34", "length_angstrom": 1.093}
{"bond": "C16-H35", "length_angstrom": 1.093}

{"angle": "C2-C1-C6", "value_degrees": 120.0}
{"angle": "C1-C2-C3", "value_degrees": 119.2}
{"angle": "C2-C3-C4", "value_degrees": 121.8}
{"angle": "C3-C4-C5", "value_degrees": 118.3}
{"angle": "C3-C4-C16", "value_degrees": 119.8}
{"angle": "C5-C4-C16", "value_degrees": 121.8}
{"angle": "C4-C5-C6", "value_degrees": 120.1}
{"angle": "C4-C5-N7", "value_degrees": 119.0}
{"angle": "C6-C5-N7", "value_degrees": 120.9}
{"angle": "C5-C6-C1", "value_degrees": 120.5}
{"angle": "C5-N7-C8", "value_degrees": 113.1}
{"angle": "N7-C8-C9", "value_degrees": 109.7}
{"angle": "C8-C9-C10", "value_degrees": 107.5}
{"angle": "C8-C9-C16", "value_degrees": 111.6}

### C#Cn1nc(O[C@H]2CCSC[C@H]2N(C)C)nc1C#N

{"bond": "C1#C2", "length_angstrom": 1.201}
{"bond": "C2-N3", "length_angstrom": 1.350}
{"bond": "N3:N4", "length_angstrom": 1.368}
{"bond": "N4:C5", "length_angstrom": 1.324}
{"bond": "C5-O6", "length_angstrom": 1.319}
{"bond": "O6-C7", "length_angstrom": 1.451}
{"bond": "C7-C8", "length_angstrom": 1.523}
{"bond": "C8-C9", "length_angstrom": 1.521}
{"bond": "C9-S10", "length_angstrom": 1.807}
{"bond": "S10-C11", "length_angstrom": 1.808}
{"bond": "C11-C12", "length_angstrom": 1.524}
{"bond": "C12-N13", "length_angstrom": 1.459}
{"bond": "N13-C14", "length_angstrom": 1.455}
{"bond": "N13-C15", "length_angstrom": 1.450}
{"bond": "C5:N16", "length_angstrom": 1.361}
{"bond": "N16:C17", "length_angstrom": 1.312}
{"bond": "C17-C18", "length_angstrom": 1.425}
{"bond": "C18#N19", "length_angstrom": 1.157}
{"bond": "C17:N3", "length_angstrom": 1.359}
{"bond": "C12-C7", "length_angstrom": 1.532}
{"bond": "C1-H20", "length_angstrom": 1.062}
{"bond": "C7-H21", "length_angstrom": 1.090}
{"bond": "C8-H22", "length_angstrom": 1.091}
{"bond": "C8-H23", "length_angstrom": 1.092}
{"bond": "C9-H24", "length_angstrom": 1.090}
{"bond": "C9-H25", "length_angstrom": 1.088}
{"bond": "C11-H26", "length_angstrom": 1.089}
{"bond": "C11-H27", "length_angstrom": 1.088}
{"bond": "C12-H28", "length_angstrom": 1.094}
{"bond": "C14-H29", "length_angstrom": 1.090}
{"bond": "C14-H30", "length_angstrom": 1.086}
{"bond": "C14-H31", "length_angstrom": 1.098}
{"bond": "C15-H32", "length_angstrom": 1.101}
{"bond": "C15-H33", "length_angstrom": 1.089}
{"bond": "C15-H34", "length_angstrom": 1.089}

{"angle": "C1-C2-N3", "value_degrees": 177.9}
{"angle": "C2-N3-N4", "value_degrees": 122.5}
{"angle": "C2-N3-C17", "value_degrees": 128.4}
{"angle": "N4-N3-C17", "value_degrees": 109.1}
{"angle": "N3-N4-C5", "value_degrees": 101.7}
{"angle": "N4-C5-O6", "value_degrees": 124.7}
{"angle": "N4-C5-N16", "value_degrees": 116.0}
{"angle": "O6-C5-N16", "value_degrees": 119.2}
{"angle": "C5-O6-C7", "value_degrees": 116.7}
{"angle": "O6-C7-C8", "value_degrees": 109.1}
{"angle": "O6-C7-C12", "value_degrees": 106.8}
{"angle": "C8-C7-C12", "value_degrees": 113.1}
{"angle": "C7-C8-C9", "value_degrees": 112.5}
{"angle": "C8-C9-S10", "value_degrees": 112.4}

### C1CN[C@H]2CCCC[C@H]2OC1

{"bond": "C1-C2", "length_angstrom": 1.531}
{"bond": "C2-N3", "length_angstrom": 1.459}
{"bond": "N3-C4", "length_angstrom": 1.460}
{"bond": "C4-C5", "length_angstrom": 1.526}
{"bond": "C5-C6", "length_angstrom": 1.526}
{"bond": "C6-C7", "length_angstrom": 1.525}
{"bond": "C7-C8", "length_angstrom": 1.525}
{"bond": "C8-C9", "length_angstrom": 1.523}
{"bond": "C9-O10", "length_angstrom": 1.424}
{"bond": "O10-C11", "length_angstrom": 1.413}
{"bond": "C11-C1", "length_angstrom": 1.529}
{"bond": "C9-C4", "length_angstrom": 1.537}
{"bond": "C1-H12", "length_angstrom": 1.093}
{"bond": "C1-H13", "length_angstrom": 1.093}
{"bond": "C2-H14", "length_angstrom": 1.090}
{"bond": "C2-H15", "length_angstrom": 1.090}
{"bond": "N3-H16", "length_angstrom": 1.012}
{"bond": "C4-H17", "length_angstrom": 1.095}
{"bond": "C5-H18", "length_angstrom": 1.090}
{"bond": "C5-H19", "length_angstrom": 1.092}
{"bond": "C6-H20", "length_angstrom": 1.095}
{"bond": "C6-H21", "length_angstrom": 1.091}
{"bond": "C7-H22", "length_angstrom": 1.091}
{"bond": "C7-H23", "length_angstrom": 1.091}
{"bond": "C8-H24", "length_angstrom": 1.094}
{"bond": "C8-H25", "length_angstrom": 1.091}
{"bond": "C9-H26", "length_angstrom": 1.097}
{"bond": "C11-H27", "length_angstrom": 1.096}
{"bond": "C11-H28", "length_angstrom": 1.089}

{"angle": "C2-C1-C11", "value_degrees": 113.6}
{"angle": "C1-C2-N3", "value_degrees": 115.0}
{"angle": "C2-N3-C4", "value_degrees": 117.6}
{"angle": "N3-C4-C5", "value_degrees": 111.0}
{"angle": "N3-C4-C9", "value_degrees": 115.8}
{"angle": "C5-C4-C9", "value_degrees": 109.8}
{"angle": "C4-C5-C6", "value_degrees": 111.1}
{"angle": "C5-C6-C7", "value_degrees": 111.2}
{"angle": "C6-C7-C8", "value_degrees": 110.7}
{"angle": "C7-C8-C9", "value_degrees": 111.0}
{"angle": "C8-C9-O10", "value_degrees": 107.3}
{"angle": "C8-C9-C4", "value_degrees": 110.6}
{"angle": "O10-C9-C4", "value_degrees": 109.9}
{"angle": "C9-O10-C11", "value_degrees": 115.2}

### C1CN[C@H]2CCCC[C@@H]2OC1

{"bond": "C1-C2", "length_angstrom": 1.527}
{"bond": "C2-N3", "length_angstrom": 1.463}
{"bond": "N3-C4", "length_angstrom": 1.459}
{"bond": "C4-C5", "length_angstrom": 1.523}
{"bond": "C5-C6", "length_angstrom": 1.525}
{"bond": "C6-C7", "length_angstrom": 1.525}
{"bond": "C7-C8", "length_angstrom": 1.526}
{"bond": "C8-C9", "length_angstrom": 1.516}
{"bond": "C9-O10", "length_angstrom": 1.418}
{"bond": "O10-C11", "length_angstrom": 1.420}
{"bond": "C11-C1", "length_angstrom": 1.523}
{"bond": "C9-C4", "length_angstrom": 1.524}
{"bond": "C1-H12", "length_angstrom": 1.091}
{"bond": "C1-H13", "length_angstrom": 1.092}
{"bond": "C2-H14", "length_angstrom": 1.097}
{"bond": "C2-H15", "length_angstrom": 1.090}
{"bond": "N3-H16", "length_angstrom": 1.011}
{"bond": "C4-H17", "length_angstrom": 1.103}
{"bond": "C5-H18", "length_angstrom": 1.093}
{"bond": "C5-H19", "length_angstrom": 1.094}
{"bond": "C6-H20", "length_angstrom": 1.091}
{"bond": "C6-H21", "length_angstrom": 1.094}
{"bond": "C7-H22", "length_angstrom": 1.094}
{"bond": "C7-H23", "length_angstrom": 1.090}
{"bond": "C8-H24", "length_angstrom": 1.093}
{"bond": "C8-H25", "length_angstrom": 1.090}
{"bond": "C9-H26", "length_angstrom": 1.099}
{"bond": "C11-H27", "length_angstrom": 1.092}
{"bond": "C11-H28", "length_angstrom": 1.090}

{"angle": "C2-C1-C11", "value_degrees": 113.3}
{"angle": "C1-C2-N3", "value_degrees": 112.9}
{"angle": "C2-N3-C4", "value_degrees": 113.0}
{"angle": "N3-C4-C5", "value_degrees": 110.6}
{"angle": "N3-C4-C9", "value_degrees": 111.3}
{"angle": "C5-C4-C9", "value_degrees": 109.2}
{"angle": "C4-C5-C6", "value_degrees": 111.2}
{"angle": "C5-C6-C7", "value_degrees": 111.1}
{"angle": "C6-C7-C8", "value_degrees": 111.2}
{"angle": "C7-C8-C9", "value_degrees": 110.6}
{"angle": "C8-C9-O10", "value_degrees": 108.1}
{"angle": "C8-C9-C4", "value_degrees": 110.3}
{"angle": "O10-C9-C4", "value_degrees": 112.9}
{"angle": "C9-O10-C11", "value_degrees": 113.5}

### C=Cc1cc(S(=O)(=O)c2cccc(N)n2)ccc1C

{"bond": "C1=C2", "length_angstrom": 1.336}
{"bond": "C2-C3", "length_angstrom": 1.471}
{"bond": "C3:C4", "length_angstrom": 1.395}
{"bond": "C4:C5", "length_angstrom": 1.387}
{"bond": "C5-S6", "length_angstrom": 1.757}
{"bond": "S6=O7", "length_angstrom": 1.431}
{"bond": "S6=O8", "length_angstrom": 1.434}
{"bond": "S6-C9", "length_angstrom": 1.785}
{"bond": "C9:C10", "length_angstrom": 1.379}
{"bond": "C10:C11", "length_angstrom": 1.398}
{"bond": "C11:C12", "length_angstrom": 1.377}
{"bond": "C12:C13", "length_angstrom": 1.408}
{"bond": "C13-N14", "length_angstrom": 1.376}
{"bond": "C13:N15", "length_angstrom": 1.329}
{"bond": "C5:C16", "length_angstrom": 1.390}
{"bond": "C16:C17", "length_angstrom": 1.387}
{"bond": "C17:C18", "length_angstrom": 1.395}
{"bond": "C18-C19", "length_angstrom": 1.503}
{"bond": "C18:C3", "length_angstrom": 1.407}
{"bond": "N15:C9", "length_angstrom": 1.333}
{"bond": "C1-H20", "length_angstrom": 1.082}
{"bond": "C1-H21", "length_angstrom": 1.080}
{"bond": "C2-H22", "length_angstrom": 1.083}
{"bond": "C4-H23", "length_angstrom": 1.080}
{"bond": "C10-H24", "length_angstrom": 1.078}
{"bond": "C11-H25", "length_angstrom": 1.081}
{"bond": "C12-H26", "length_angstrom": 1.081}
{"bond": "N14-H27", "length_angstrom": 1.004}
{"bond": "N14-H28", "length_angstrom": 1.006}
{"bond": "C16-H29", "length_angstrom": 1.080}
{"bond": "C17-H30", "length_angstrom": 1.082}
{"bond": "C19-H31", "length_angstrom": 1.090}
{"bond": "C19-H32", "length_angstrom": 1.087}
{"bond": "C19-H33", "length_angstrom": 1.091}

{"angle": "C1-C2-C3", "value_degrees": 124.6}
{"angle": "C2-C3-C4", "value_degrees": 120.3}
{"angle": "C2-C3-C18", "value_degrees": 120.5}
{"angle": "C4-C3-C18", "value_degrees": 119.2}
{"angle": "C3-C4-C5", "value_degrees": 120.1}
{"angle": "C4-C5-S6", "value_degrees": 119.2}
{"angle": "C4-C5-C16", "value_degrees": 121.3}
{"angle": "S6-C5-C16", "value_degrees": 119.5}
{"angle": "C5-S6-O7", "value_degrees": 108.3}
{"angle": "C5-S6-O8", "value_degrees": 108.5}
{"angle": "C5-S6-C9", "value_degrees": 103.1}
{"angle": "O7-S6-O8", "value_degrees": 120.9}
{"angle": "O7-S6-C9", "value_degrees": 108.0}
{"angle": "O8-S6-C9", "value_degrees": 106.6}

### NC[C@H]1COC(=O)[C@H]1B(O)O

{"bond": "N1-C2", "length_angstrom": 1.465}
{"bond": "C2-C3", "length_angstrom": 1.518}
{"bond": "C3-C4", "length_angstrom": 1.532}
{"bond": "C4-O5", "length_angstrom": 1.430}
{"bond": "O5-C6", "length_angstrom": 1.350}
{"bond": "C6=O7", "length_angstrom": 1.203}
{"bond": "C6-C8", "length_angstrom": 1.508}
{"bond": "C8-B9", "length_angstrom": 1.619}
{"bond": "B9-O10", "length_angstrom": 1.348}
{"bond": "B9-O11", "length_angstrom": 1.353}
{"bond": "C8-C3", "length_angstrom": 1.541}
{"bond": "N1-H12", "length_angstrom": 1.012}
{"bond": "N1-H13", "length_angstrom": 1.012}
{"bond": "C2-H14", "length_angstrom": 1.091}
{"bond": "C2-H15", "length_angstrom": 1.096}
{"bond": "C3-H16", "length_angstrom": 1.093}
{"bond": "C4-H17", "length_angstrom": 1.086}
{"bond": "C4-H18", "length_angstrom": 1.092}
{"bond": "C8-H19", "length_angstrom": 1.094}
{"bond": "O10-H20", "length_angstrom": 0.976}
{"bond": "O11-H21", "length_angstrom": 0.965}

{"angle": "N1-C2-C3", "value_degrees": 111.1}
{"angle": "C2-C3-C4", "value_degrees": 109.9}
{"angle": "C2-C3-C8", "value_degrees": 118.8}
{"angle": "C4-C3-C8", "value_degrees": 102.7}
{"angle": "C3-C4-O5", "value_degrees": 107.0}
{"angle": "C4-O5-C6", "value_degrees": 110.2}
{"angle": "O5-C6-O7", "value_degrees": 121.5}
{"angle": "O5-C6-C8", "value_degrees": 111.3}
{"angle": "O7-C6-C8", "value_degrees": 127.2}
{"angle": "C6-C8-B9", "value_degrees": 111.0}
{"angle": "C6-C8-C3", "value_degrees": 103.7}
{"angle": "B9-C8-C3", "value_degrees": 122.7}
{"angle": "C8-B9-O10", "value_degrees": 121.8}
{"angle": "C8-B9-O11", "value_degrees": 119.8}